Reaction energies, calculated (isolated molecules, 298.15 K, from a machine-learned potential, ±0.6 kcal/mol)

reaction: reaction enthalpy (kcal/mol)
1,3-butadiene (C=CC=C) + CSC(C)=O = C=CC=CC(=O)SC + methane (C): -6.0
C=CC(O)CC(=O)SC = C=CC=CC(=O)SC + water (O): 5.6
CCCC(=NC)OC + methanol (CO) = CN=C(CCCO)OC + methane (C): -7.3
CNC(CCCO)OC = CN=C(CCCO)OC + hydrogen ([H][H]): 12.5
CN(C)C=CC(Cl)[N+](=O)[O-] + hydrogen chloride (Cl) = CN(C)C=CC[N+](=O)[O-] + chlorine (ClCl): 26.0
CN(C)CC(Br)C[N+](=O)[O-] = CN(C)C=CC[N+](=O)[O-] + hydrogen bromide (Br): 10.7
CS(=O)CC(C)(C)CN + water (O) = CSCC(C)(C)CN + hydrogen peroxide (OO): 52.1
CC(C)CN + CCSC = CSCC(C)(C)CN + methane (C): -6.0
C=CC(C)(O)S(C)=O = C=CC(=C)S(C)=O + water (O): 15.0
propene (C=CC) + C=CS(C)=O = C=CC(=C)S(C)=O + methane (C): -7.9
O=CCC1COC1=O + hydrogen ([H][H]) = O=C1OCC1CCO: -18.1
O=C1OCC1(Cl)CCO + hydrogen chloride (Cl) = O=C1OCC1CCO + chlorine (ClCl): 27.4
CSC1CC(Cl)N=N1 + hydrogen chloride (Cl) = CSC1CCN=N1 + chlorine (ClCl): 28.2
CS(=O)C1CCN=N1 + water (O) = CSC1CCN=N1 + hydrogen peroxide (OO): 52.1
ClC1CC2CNCC12 + hydrogen chloride (Cl) = C1CC2CNCC12 + chlorine (ClCl): 32.0
ClC12CCC1CNC2 + hydrogen chloride (Cl) = C1CC2CNCC12 + chlorine (ClCl): 33.2